Bond lengths and angles (calculated, gas phase, atoms numbered as in the SMILES, hydrogens last)

CSC=C(C)C

bond: length (Å)
C1-S2: 1.802
S2-C3: 1.753
C3=C4: 1.339
C4-C5: 1.500
C4-C6: 1.497

angle: value (degrees)
C1-S2-C3: 99.3
S2-C3-C4: 124.7
C3-C4-C5: 120.5
C3-C4-C6: 123.4
C5-C4-C6: 116.0

Br[C@H]1CC[C@H](c2ccncc2)C1

bond: length (Å)
Br1-C2: 1.963
C2-C3: 1.519
C3-C4: 1.534
C4-C5: 1.556
C5-C6: 1.503
C6:C7: 1.395
C7:C8: 1.387
C8:N9: 1.337
N9:C10: 1.334
C10:C11: 1.391
C5-C12: 1.545
C12-C2: 1.517
C11:C6: 1.390

angle: value (degrees)
Br1-C2-C3: 109.9
Br1-C2-C12: 110.1
C3-C2-C12: 103.2
C2-C3-C4: 104.3
C3-C4-C5: 106.1
C4-C5-C6: 114.3
C4-C5-C12: 104.9
C6-C5-C12: 112.3
C5-C6-C7: 121.6
C5-C6-C11: 121.6
C7-C6-C11: 116.8
C6-C7-C8: 119.5
C7-C8-N9: 123.9
C8-N9-C10: 116.4

CC(=O)N[C@H]1[C@H]2N[C@H](/C=N/O)S[C@@H]2CC[C@H]1S(N)(=O)=O

bond: length (Å)
C1-C2: 1.502
C2=O3: 1.222
C2-N4: 1.367
N4-C5: 1.451
C5-C6: 1.521
C6-N7: 1.449
N7-C8: 1.438
C8-C9: 1.497
C9=N10: 1.271
N10-O11: 1.403
C8-S12: 1.891
S12-C13: 1.812
C13-C14: 1.518
C14-C15: 1.533
C15-C16: 1.533
C16-S17: 1.796
S17-N18: 1.617
S17=O19: 1.430
S17=O20: 1.427
C16-C5: 1.544
C13-C6: 1.531

angle: value (degrees)
C1-C2-O3: 122.2
C1-C2-N4: 115.4
O3-C2-N4: 122.4
C2-N4-C5: 120.8
N4-C5-C6: 111.3
N4-C5-C16: 114.5
C6-C5-C16: 106.5
C5-C6-N7: 114.4
C5-C6-C13: 111.5
N7-C6-C13: 108.6
C6-N7-C8: 107.0
N7-C8-C9: 114.1
N7-C8-S12: 108.0
C9-C8-S12: 106.6

COc1ccc(-c2ccc(C=O)cc2)cc1

bond: length (Å)
C1-O2: 1.415
O2-C3: 1.357
C3:C4: 1.396
C4:C5: 1.382
C5:C6: 1.401
C6-C7: 1.476
C7:C8: 1.403
C8:C9: 1.383
C9:C10: 1.396
C10-C11: 1.475
C11=O12: 1.210
C10:C13: 1.392
C13:C14: 1.388
C6:C15: 1.392
C15:C16: 1.393
C16:C3: 1.392
C14:C7: 1.398

angle: value (degrees)
C1-O2-C3: 116.9
O2-C3-C4: 115.8
O2-C3-C16: 124.5
C4-C3-C16: 119.7
C3-C4-C5: 120.1
C4-C5-C6: 121.2
C5-C6-C7: 121.0
C5-C6-C15: 117.9
C7-C6-C15: 121.1
C6-C7-C8: 120.7
C6-C7-C14: 120.6
C8-C7-C14: 118.6
C7-C8-C9: 120.9
C8-C9-C10: 119.9

C[C@H](N)CCCN

bond: length (Å)
C1-C2: 1.517
C2-N3: 1.464
C2-C4: 1.522
C4-C5: 1.522
C5-C6: 1.518
C6-N7: 1.462

angle: value (degrees)
C1-C2-N3: 108.4
C1-C2-C4: 111.1
N3-C2-C4: 109.5
C2-C4-C5: 113.7
C4-C5-C6: 112.6
C5-C6-N7: 110.2

NC(=O)c1c(S)c(O)nn1/C=N/O

bond: length (Å)
N1-C2: 1.341
C2=O3: 1.228
C2-C4: 1.489
C4:C5: 1.385
C5-S6: 1.736
C5:C7: 1.416
C7-O8: 1.339
C7:N9: 1.305
N9:N10: 1.371
N10-C11: 1.383
C11=N12: 1.273
N12-O13: 1.403
N10:C4: 1.397

angle: value (degrees)
N1-C2-O3: 121.6
N1-C2-C4: 119.8
O3-C2-C4: 118.6
C2-C4-C5: 123.6
C2-C4-N10: 130.5
C5-C4-N10: 105.9
C4-C5-S6: 133.3
C4-C5-C7: 104.7
S6-C5-C7: 122.0
C5-C7-O8: 123.8
C5-C7-N9: 113.1
O8-C7-N9: 123.1
C7-N9-N10: 105.3
N9-N10-C11: 111.9